**Calculated geometry and vibrations of CSCC(C)(C)[C@@H]1CCC[C@H]([C@H](C)CC(C)(C)C)C1, C18H36S (isolated molecules, Å, at the energy minimum)**

55
CSCC(C)(C)[C@@H]1CCC[C@H]([C@H](C)CC(C)(C)C)C1 C18H36S
C 2.087 1.583 -2.193
H 0.973 -2.238 3.125
C -0.752 -0.955 2.788
C -0.840 0.153 -3.508
H 4.151 2.231 -2.373
C 0.715 -1.181 3.166
H -0.591 -0.807 -3.962
H -2.123 -1.255 1.179
H -3.538 3.239 2.816
H -0.497 0.933 -4.187
C -1.058 -3.131 -0.456
H -0.929 0.739 4.104
H 0.699 -0.437 0.406
H 0.887 2.468 -0.598
C -0.390 -0.392 0.299
H 1.391 -0.636 2.507
H 1.754 -0.374 -1.425
H -1.492 -1.460 4.758
H 2.492 3.173 -0.782
H -2.686 -1.678 3.479
H 0.433 -2.896 1.065
H -0.776 -4.161 -0.680
H 0.664 -2.308 -1.438
H 1.687 2.096 -4.264
C 1.929 2.239 -0.821
H -0.693 0.638 0.497
C -0.651 -2.778 0.971
C -2.585 2.767 3.041
C 1.581 2.537 -3.272
H -1.867 -0.638 -1.207
H 1.620 -0.277 -3.162
C -1.630 -1.787 3.726
H -0.749 -2.438 -2.473
S -2.706 1.042 2.542
C 3.571 1.309 -2.433
H 0.894 -0.838 4.186
H 3.963 0.613 -1.689
H 0.532 2.794 -3.123
H 2.156 3.465 -3.254
C 1.345 0.236 -2.235
H 2.306 1.584 -0.033
C -0.774 -0.730 -1.142
H -0.320 1.154 2.501
H -2.147 -3.074 -0.543
H -1.927 0.222 -3.437
H -0.474 1.274 -1.739
H 3.729 0.873 -3.421
C -0.191 0.293 -2.133
H -1.112 -3.479 1.668
H -2.392 2.848 4.109
C -0.423 -2.180 -1.464
H -1.372 -2.844 3.678
C -1.040 0.533 3.037
H -1.798 3.274 2.486
C -1.037 -1.337 1.313

Vibrational wavenumbers, cm⁻¹: 21, 36, 42, 47, 68, 83, 115, 127, 147, 164, 187, 194, 203, 217, 228, 233, 246, 257, 262, 271, 278, 286, 301, 306, 319, 342, 352, 361, 388, 396, 409, 443, 453, 462, 480, 496, 519, 554, 610, 742, 761, 764, 795, 803, 847, 868, 882, 887, 890, 924, 934, 945, 948, 950, 954, 958, 961, 973, 983, 991, 993, 1020, 1029, 1034, 1043, 1061, 1076, 1099, 1106, 1113, 1123, 1138, 1168, 1179, 1198, 1223, 1235, 1246, 1255, 1271, 1284, 1294, 1299, 1306, 1308, 1319, 1327, 1344, 1347, 1356, 1359, 1375, 1383, 1391, 1394, 1400, 1401, 1404, 1405, 1410, 1419, 1422, 1427, 1474, 1476, 1484, 1485, 1486, 1488, 1490, 1491, 1491, 1494, 1495, 1504, 1505, 1506, 1509, 1512, 1513, 1516, 1516, 1524, 2982, 2989, 3008, 3015, 3016, 3018, 3019, 3020, 3021, 3022, 3024, 3026, 3030, 3032, 3034, 3037, 3056, 3070, 3070, 3075, 3080, 3083, 3093, 3095, 3098, 3100, 3101, 3103, 3104, 3104, 3106, 3116, 3117, 3120, 3122, 3144
Zero-point energy: 1339 kJ/mol
Entropy at 298.15 K (vibrations below 60 cm^-1 counted as 60): 658.4 J/(mol K)
Rotational constants (GHz): 0.419, 0.198, 0.172